**Proton affinities (computed, gas phase, 298.15 K, ±2 kJ/mol)**

**CC(=O)ON1CCC(F)CC1=O**

ion formed	atom	proton affinity (kJ/mol)
CC(=O)ON1CCC(F)CC1=[OH+]	O	892.4

**CC(=O)ON1CCC(O)CC1=O**

ion formed	atom	proton affinity (kJ/mol)
CC(=O)ON1CCC(O)CC1=[OH+]	O	907.0

**CC(=O)ON1CCC(S(C)(=O)=O)CC1=O**

ion formed	atom	proton affinity (kJ/mol)
CC(=O)ON1CCC(S(C)(=O)=O)CC1=[OH+]	O	887.7

**CC(=O)ON1CCC(S)CC1=O**

ion formed	atom	proton affinity (kJ/mol)
CC(=O)ON1CCC(S)CC1=[OH+]	O	895.8
CC(=O)ON1CCC([SH2+])CC1=O	S	825.9

**CC(C)(C)C1CCN(C(=O)O)C(=O)C1**

ion formed	atom	proton affinity (kJ/mol)
CC(C)(C)C1CCN(C(=O)O)C(=[OH+])C1	O	887.9
CC(C)(C)C1CCN(C(O)=[OH+])C(=O)C1	O	872.8

**CC(C)(C)C1CCN(CN)C(=O)C1**

ion formed	atom	proton affinity (kJ/mol)
CC(C)(C)C1CCN(C[NH3+])C(=O)C1	N	946.0
CC(C)(C)C1CCN(CN)C(=[OH+])C1	O	945.3

**CC(C)(C)C1CCN(Cc2ccccc2)C(=O)C1**

ion formed	atom	proton affinity (kJ/mol)
CC(C)(C)C1CCN(Cc2ccccc2)C(=[OH+])C1	O	943.2

**CC(C)(C)C1CCN(Cl)C(=O)C1**

ion formed	atom	proton affinity (kJ/mol)
CC(C)(C)C1CCN(Cl)C(=[OH+])C1	O	898.7